# Calculated geometry and vibrations (isolated molecules, Å, at the energy minimum)

## C=COC/C=C\c1ccccc1, C11H12O

Frequencies (harmonic, cm-1): 41, 47, 80, 126, 167, 228, 236, 296, 381, 416, 430, 473, 558, 601, 626, 670, 713, 716, 735, 784, 831, 834, 867, 944, 966, 986, 993, 996, 1000, 1010, 1017, 1034, 1051, 1094, 1112, 1173, 1203, 1216, 1236, 1252, 1287, 1329, 1348, 1362, 1397, 1446, 1453, 1482, 1526, 1533, 1623, 1651, 1677, 1697, 3024, 3073, 3148, 3174, 3180, 3182, 3183, 3193, 3201, 3205, 3209, 3276
Zero-point energy: 526.4 kJ/mol
Entropy at 298.15 K (vibrations below 60 cm^-1 counted as 60): 434.7 J/(mol K)
Rotational constants (GHz): 1.743, 0.542, 0.443

24
C=COC/C=C\c1ccccc1 C11H12O
H -1.452 -0.315 -3.749
C -1.136 -1.829 0.346
H 1.252 -1.551 -2.901
H -0.679 0.926 -0.491
C -0.158 1.131 0.434
C 0.584 2.298 0.570
C 0.354 0.553 2.713
H 0.773 -0.828 -4.534
C -1.043 -1.014 1.405
H -0.103 -2.626 -1.344
H -1.770 -2.702 0.426
H -1.576 -1.300 2.305
C 1.220 2.592 1.770
H 1.794 3.502 1.873
C 0.507 -1.080 -3.521
H 0.499 -1.050 -0.801
C -0.400 -1.655 -0.940
O -1.263 -1.014 -1.880
H 0.257 -0.124 3.551
C 1.100 1.717 2.845
H 0.657 2.984 -0.263
C -0.727 -0.790 -3.103
H 1.581 1.943 3.786
C -0.269 0.233 1.502

## CC(C)(C)c1ccnc(F)n1, C8H11FN2

Frequencies (harmonic, cm-1): 24, 121, 194, 205, 224, 272, 286, 291, 316, 343, 385, 429, 476, 538, 549, 599, 716, 725, 809, 843, 860, 952, 960, 967, 974, 1009, 1010, 1050, 1052, 1130, 1188, 1233, 1246, 1266, 1321, 1353, 1401, 1408, 1428, 1437, 1484, 1487, 1489, 1491, 1507, 1512, 1528, 1600, 1638, 3033, 3035, 3045, 3112, 3114, 3115, 3118, 3123, 3136, 3188, 3224
Zero-point energy: 475.9 kJ/mol
Entropy at 298.15 K (vibrations below 60 cm^-1 counted as 60): 411.7 J/(mol K)
Rotational constants (GHz): 2.038, 0.792, 0.651

22
CC(C)(C)c1ccnc(F)n1 C8H11FN2
C 0.280 0.423 -0.759
H 0.321 2.313 0.338
H -0.041 -1.132 -2.240
N -1.303 -1.844 2.494
C -0.098 1.898 -0.578
H 0.814 0.705 1.960
H 0.285 2.478 -1.418
C -0.434 -0.854 2.735
H -1.181 2.019 -0.545
C -1.579 -2.009 1.221
H 2.260 0.671 0.132
C 1.806 0.286 -0.781
H -0.182 -0.686 3.773
F -2.435 -2.980 0.949
H -1.375 0.002 -2.100
C -0.291 -0.085 -2.078
C 0.116 -0.084 1.729
H 2.210 0.851 -1.622
H 0.125 0.505 -2.895
N -1.134 -1.353 0.167
C -0.267 -0.368 0.415
H 2.101 -0.757 -0.897